# Calculated heats of reaction (gas phase, 298.15 K, from a machine-learned potential, ±0.7 kcal/mol)

reaction: type; reaction enthalpy (kcal/mol); Gibbs energy of reaction (kcal/mol)
CCCOC(=O)C(O)C(C)C + O (water) ⇌ CC(C)C(O)C(=O)O + CCCO (1-propanol): hydrolysis of the C(=O)-O bond; 5.7; 4.0
CCCOC(=O)C(O)C(C)C ⇌ CCCOC(=O)C(=O)C(C)C + [H][H] (hydrogen): loss of hydrogen from the alcohol; 22.3; 13.1
CCCOC(=O)C(O)C(C)C + ClCl (chlorine) ⇌ CCC(Cl)OC(=O)C(O)C(C)C + Cl (hydrogen chloride): chlorination of a saturated carbon; -29.7; -28.7
CCCOC(=O)C(O)C(C)C + ClCl (chlorine) ⇌ CC(Cl)COC(=O)C(O)C(C)C + Cl (hydrogen chloride): chlorination of a saturated carbon; -30.5; -29.3
CCCOC(=O)C(O)C(C)C ⇌ CCCOC(=O)C=C(C)C + O (water): loss of water; 8.2; -3.9
CCCOC(=O)C(O)C(C)C + C (methane) ⇌ CCC (propane) + CCCOC(=O)C(C)O: exchange of groups with methane; 4.9; 2.7
CP(C)c1nnco1 + ClCl (chlorine) ⇌ CP(CCl)c1nnco1 + Cl (hydrogen chloride): chlorination of a saturated carbon; -25.8; -25.2
CP(C)c1nnco1 + ClCl (chlorine) ⇌ CP(C)c1nnc(Cl)o1 + Cl (hydrogen chloride): chlorination of the aromatic ring; -24.6; -24.0
CP(C)c1nnco1 + O[N+](=O)[O-] (nitric acid) ⇌ CP(C)c1nnc([N+](=O)[O-])o1 + O (water): nitration of the aromatic ring with nitric acid; -16.3; -15.1